# Computed reaction energies (isolated molecules, 298.15 K, ±2 kJ/mol)

reaction	ΔH (kJ/mol)	ΔG (kJ/mol)	log10 K
O=[N+]([O-])C(Br)CO + C (methane) → CC(Br)[N+](=O)[O-] + CO (methanol)	17.6	7.3	-1.3
O=[N+]([O-])C(Br)CO + N (ammonia) → NC(CO)[N+](=O)[O-] + Br (hydrogen bromide)	-29.9	-28.5	5.0
O=[N+]([O-])C(Br)CO → O=[N+]([O-])C=CO + Br (hydrogen bromide)	7.3	-35.0	6.1
O=[N+]([O-])C(Br)CO → O=CC(Br)[N+](=O)[O-] + [H][H] (hydrogen)	99.6	59.7	-10.5
O=[N+]([O-])C(Br)CO → C=C(Br)[N+](=O)[O-] + O (water)	49.8	2.3	-0.4
O=[N+]([O-])C(Br)CO + ClCl (chlorine) → O=[N+]([O-])C(Br)C(O)Cl + Cl (hydrogen chloride)	-131.2	-128.0	22.4
O=[N+]([O-])C(Br)CO + C (methane) → CCO (ethanol) + O=[N+]([O-])CBr	27.3	15.2	-2.7
O=[N+]([O-])C(Br)CO + Cl (hydrogen chloride) → O=[N+]([O-])C(Cl)CO + Br (hydrogen bromide)	1.6	1.0	-0.2
CN=C(CN(C)C)OC + ClCl (chlorine) → CN=C(CN(C)CCl)OC + Cl (hydrogen chloride)	-141.2	-138.2	24.2
CN=C(CN(C)C)OC + [H][H] (hydrogen) → CNC(CN(C)C)OC	-57.6	-20.9	3.7
CN=C(CN(C)C)OC + C (methane) → CCN(C)C + CN=COC	22.2	14.0	-2.5
CN=C(CN(C)C)OC + C (methane) → CN(C)C (trimethylamine) + CN=C(C)OC	8.7	0.2	-0.0
CN=C(CN(C)C)OC + ClCl (chlorine) → CN=C(OC)C(Cl)N(C)C + Cl (hydrogen chloride)	-129.5	-127.0	22.2